Bond lengths and angles (computed, isolated molecules, atoms numbered as in the SMILES, hydrogens last)

Nc1cc(N/C=N\O)c(O)c(C(=O)c2cc[nH]c2)c1:

bond: length (Å)
N1-C2: 1.406
C2:C3: 1.401
C3:C4: 1.386
C4-N5: 1.387
N5-C6: 1.361
C6=N7: 1.283
N7-O8: 1.416
C4:C9: 1.408
C9-O10: 1.351
C9:C11: 1.397
C11-C12: 1.479
C12=O13: 1.236
C12-C14: 1.464
C14:C15: 1.427
C15:C16: 1.366
C16:N17: 1.376
N17:C18: 1.358
C11:C19: 1.407
C19:C2: 1.383
C18:C14: 1.383

angle: value (degrees)
N1-C2-C3: 119.4
N1-C2-C19: 121.1
C3-C2-C19: 119.5
C2-C3-C4: 120.9
C3-C4-N5: 124.5
C3-C4-C9: 119.5
N5-C4-C9: 116.0
C4-N5-C6: 126.1
N5-C6-N7: 125.4
C6-N7-O8: 108.9
C4-C9-O10: 116.2
C4-C9-C11: 120.0
O10-C9-C11: 123.9
C9-C11-C12: 118.3

Nc1cc(NCC2CCCCCCC2)on1:

bond: length (Å)
N1-C2: 1.385
C2:C3: 1.422
C3:C4: 1.364
C4-N5: 1.360
N5-C6: 1.451
C6-C7: 1.533
C7-C8: 1.526
C8-C9: 1.532
C9-C10: 1.537
C10-C11: 1.530
C11-C12: 1.530
C12-C13: 1.536
C13-C14: 1.533
C4:O15: 1.337
O15:N16: 1.422
N16:C2: 1.309
C14-C7: 1.525

angle: value (degrees)
N1-C2-C3: 126.3
N1-C2-N16: 120.4
C3-C2-N16: 113.2
C2-C3-C4: 102.7
C3-C4-N5: 133.0
C3-C4-O15: 111.0
N5-C4-O15: 115.9
C4-N5-C6: 119.1
N5-C6-C7: 115.5
C6-C7-C8: 108.1
C6-C7-C14: 109.8
C8-C7-C14: 115.3
C7-C8-C9: 117.1
C8-C9-C10: 114.8

Nc1cc(NCCO)c(F)c(Cl)c1CS:

bond: length (Å)
N1-C2: 1.398
C2:C3: 1.395
C3:C4: 1.393
C4-N5: 1.388
N5-C6: 1.457
C6-C7: 1.518
C7-O8: 1.415
C4:C9: 1.395
C9-F10: 1.348
C9:C11: 1.381
C11-Cl12: 1.726
C11:C13: 1.398
C13-C14: 1.492
C14-S15: 1.831
C13:C2: 1.403

angle: value (degrees)
N1-C2-C3: 120.1
N1-C2-C13: 118.8
C3-C2-C13: 121.0
C2-C3-C4: 121.1
C3-C4-N5: 123.6
C3-C4-C9: 117.6
N5-C4-C9: 118.8
C4-N5-C6: 121.0
N5-C6-C7: 111.2
C6-C7-O8: 111.5
C4-C9-F10: 117.8
C4-C9-C11: 121.8
F10-C9-C11: 120.4
C9-C11-Cl12: 117.7

Nc1cc(NCc2nnno2)ccc1/N=N/c1cnco1:

bond: length (Å)
N1-C2: 1.372
C2:C3: 1.402
C3:C4: 1.388
C4-N5: 1.392
N5-C6: 1.439
C6-C7: 1.499
C7:N8: 1.296
N8:N9: 1.381
N9:N10: 1.245
N10:O11: 1.431
C4:C12: 1.410
C12:C13: 1.372
C13:C14: 1.403
C14-N15: 1.394
N15=N16: 1.265
N16-C17: 1.373
C17:C18: 1.360
C18:N19: 1.385
N19:C20: 1.292
C20:O21: 1.349
C14:C2: 1.407
O21:C17: 1.370
O11:C7: 1.322

angle: value (degrees)
N1-C2-C3: 120.3
N1-C2-C14: 120.4
C3-C2-C14: 119.3
C2-C3-C4: 120.4
C3-C4-N5: 121.8
C3-C4-C12: 120.0
N5-C4-C12: 118.1
C4-N5-C6: 120.6
N5-C6-C7: 114.1
C6-C7-N8: 127.2
C6-C7-O11: 119.5
N8-C7-O11: 113.3
C7-N8-N9: 103.9
N8-N9-N10: 112.3

Nc1cc(NS(=O)(=O)c2nn[nH]n2)c(F)nc1C(F)F:

bond: length (Å)
N1-C2: 1.381
C2:C3: 1.402
C3:C4: 1.382
C4-N5: 1.408
N5-S6: 1.633
S6=O7: 1.417
S6=O8: 1.418
S6-C9: 1.766
C9:N10: 1.351
N10:N11: 1.306
N11:N12: 1.322
N12:N13: 1.319
C4:C14: 1.398
C14-F15: 1.340
C14:N16: 1.294
N16:C17: 1.340
C17-C18: 1.495
C18-F19: 1.368
C18-F20: 1.360
C17:C2: 1.398
N13:C9: 1.324

angle: value (degrees)
N1-C2-C3: 120.0
N1-C2-C17: 122.5
C3-C2-C17: 117.5
C2-C3-C4: 119.6
C3-C4-N5: 124.6
C3-C4-C14: 117.1
N5-C4-C14: 118.3
C4-N5-S6: 122.6
N5-S6-O7: 105.8
N5-S6-O8: 109.3
N5-S6-C9: 102.5
O7-S6-O8: 122.8
O7-S6-C9: 108.3
O8-S6-C9: 106.3

Nc1cc(O)cc(B(O)O)c1OCc1ccncn1:

bond: length (Å)
N1-C2: 1.397
C2:C3: 1.393
C3:C4: 1.390
C4-O5: 1.365
C4:C6: 1.388
C6:C7: 1.398
C7-B8: 1.573
B8-O9: 1.363
B8-O10: 1.358
C7:C11: 1.395
C11-O12: 1.394
O12-C13: 1.445
C13-C14: 1.501
C14:C15: 1.390
C15:C16: 1.387
C16:N17: 1.334
N17:C18: 1.333
C18:N19: 1.331
C11:C2: 1.398
N19:C14: 1.337

angle: value (degrees)
N1-C2-C3: 121.5
N1-C2-C11: 119.7
C3-C2-C11: 118.7
C2-C3-C4: 120.1
C3-C4-O5: 121.8
C3-C4-C6: 120.6
O5-C4-C6: 117.5
C4-C6-C7: 120.3
C6-C7-B8: 118.8
C6-C7-C11: 118.4
B8-C7-C11: 122.8
C7-B8-O9: 117.3
C7-B8-O10: 123.8
O9-B8-O10: 118.9